# Conformers of O=[N+]([O-])c1ccc(NC(=S)NCO)cc1, computed (isolated molecules, atoms numbered as in the SMILES, hydrogens last, machine-learned potential, ±0.004 eV)

conformer  shape                                                                                                                           relative energy (eV)
1          O1-N2-C4-C5 3°; C6-C7-N8-C9 -35°; C7-N8-C9-S10 171°; N8-C9-N11-C12 -174°; C9-N11-C12-O13 69°                                    0.000
2          O1-N2-C4-C5 0°; C6-C7-N8-C9 -135°; C7-N8-C9-S10 -177°; N8-C9-N11-C12 -178°; C9-N11-C12-O13 71°                                  0.029
3          O1-N2-C4-C5 -178°; C6-C7-N8-C9 141°; C7-N8-C9-S10 -4°; N8-C9-N11-C12 -179°; C9-N11-C12-O13 70°                                  0.084
4          O1-N2-C4-C5 -179°; C6-C7-N8-C9 -20°; C7-N8-C9-S10 -5°; N8-C9-N11-C12 -22°; C9-N11-C12-O13 73°; hydrogen bond N8-H···O13 2.03 Å  0.094